Proton affinities, computed (gas phase, 298.15 K, ±2 kJ/mol)

COC(=O)C=CCC1CC1:

ion formed: atom | proton affinity (kJ/mol)
COC(=[OH+])C=CCC1CC1: O | 859
C[OH+]C(=O)C=CCC1CC1: O | 774

COC(=O)C=CCCN:

COC(=O)C=CCC[NH3+]: N | 967
COC(=[OH+])C=CCCN: O | 865

COC(=O)C=CCCc1ccccc1:

COC(=[OH+])C=CCCc1ccccc1: O | 881
C[OH+]C(=O)C=CCCc1ccccc1: O | 780

COC(=O)C=CCSC:

COC(=[OH+])C=CCSC: O | 874
COC(=O)C=CC[SH+]C: S | 849

COC(=O)C=CC[N+](=O)[O-]:

COC(=[OH+])C=CC[N+](=O)[O-]: O | 813

COC(=O)CC=CBr:

COC(=[OH+])CC=CBr: O | 843
C[OH+]C(=O)CC=CBr: O | 766

COC(=O)CC=CC#N:

COC(=O)CC=CC#[NH+]: N | 812
COC(=[OH+])CC=CC#N: O | 807
C[OH+]C(=O)CC=CC#N: O | 763

COC(=O)CC=CC(C)(C)C:

COC(=[OH+])CC=CC(C)(C)C: O | 861
C[OH+]C(=O)CC=CC(C)(C)C: O | 776